Calculated forces (±0.00018 hartree/bohr), one bond to hydrogen stretched or pressed. Atoms in the order of the SMILES, hydrogens last

| molecule | bond | relaxed length (bohr) | length (bohr) | force on H, away from its neighbour (hartree/bohr) | energy above the relaxed shape (hartree) |
| --- | --- | --- | --- | --- | --- |
| C=CC[C@@H]1C=CCC[C@@H]1c1ccco1 | C6–H22 | 2.048 | 2.457 | -0.0793 | 0.0199 |
| CC(=O)C[SiH2]CCO | C4–H13 | 2.060 | 2.267 | -0.0513 | 0.0059 |